Enthalpies of isomers, computed (gas phase, 298.15 K):

C6H13NO (±0.8 kJ/mol)

| isomer | enthalpy above the lowest of these (kJ/mol) |
| --- | --- |
| COC/C=C/CCN | 0.0 |
| COC/C=C\CCN | 1.7 |

C7H12O2S (±1.9 kJ/mol)

| isomer | enthalpy above the lowest of these (kJ/mol) |
| --- | --- |
| COC[C@H]1CC[C@H](S)C1=O | 0.0 |
| C=C(C)[C@H](O)CC(=O)CS | 9.3 |

C13H18 (±1 kJ/mol)

| isomer | enthalpy above the lowest of these (kJ/mol) |
| --- | --- |
| C=CC/C=C/C=C/C=C/C1CCC1 | 0.0 |
| C=CC/C=C/C=C/C=C\C1CCC1 | 5.4 |
| C=CC/C=C/C=C\C=C\C1CCC1 | 5.8 |
| C=CC/C=C/C=C\C=C/C1CCC1 | 12.3 |

C9H10O2 (±0.9 kJ/mol)

| isomer | enthalpy above the lowest of these (kJ/mol) |
| --- | --- |
| C=CCOC(=O)/C=C/C#CC | 0.0 |
| C=CCOC(=O)/C=C\C#CC | 10.1 |

C4H10FN3S (±0.8 kJ/mol)

| isomer | enthalpy above the lowest of these (kJ/mol) |
| --- | --- |
| NN[C@]1(F)C[C@H](N)CS1 | 0.0 |
| NN[C@]1(F)C[C@@H](N)CS1 | 1.0 |

C18H16N2 (±1.3 kJ/mol)

| isomer | enthalpy above the lowest of these (kJ/mol) |
| --- | --- |
| CNc1ccccc1/C=C/c1ccc2ccncc2c1 | 0.0 |
| CNc1ccccc1/C=C\c1ccc2ccncc2c1 | 6.6 |

C13H8N4O (±3 kJ/mol)

| isomer | enthalpy above the lowest of these (kJ/mol) |
| --- | --- |
| O=C(c1cccnn1)c1cncc2cccnc12 | 0.0 |
| O=C(c1ccccc1)c1nccc2nncnc12 | 18.5 |

C10H11ClN6O4S (±4 kJ/mol)

| isomer | enthalpy above the lowest of these (kJ/mol) |
| --- | --- |
| CC(=O)Nc1nncc(S(C)(=O)=O)c1N(C)c1nc(Cl)no1 | 0.0 |
| CO[C@H](Oc1nnsn1)[C@@H](C)c1cnc(N)c(Cl)c1[N+](=O)[O-] | 139.9 |